# Conformers, computed (isolated molecules, atoms numbered as in the SMILES, hydrogens last, machine-learned potential, ±0.4 kJ/mol)

## CO[C@@H]1CC[C@@H]([S@@](C)=O)C1=O

| conformer | shape | relative energy (kJ/mol) |
| --- | --- | --- |
| 1 | C1-O2-C3-C4 -173°; C5-C6-S7-C8 -165° | 0.0 |
| 2 | C1-O2-C3-C4 -164°; C5-C6-S7-C8 -64° | 3.1 |
| 3 | C1-O2-C3-C4 -173°; C5-C6-S7-C8 -75° | 3.8 |
| 4 | C1-O2-C3-C4 -162°; C5-C6-S7-C8 -166° | 4.0 |

## CO[C@@H]1CC[C@@H]([S@](C)=O)C1=O

| conformer | shape | relative energy (kJ/mol) |
| --- | --- | --- |
| 1 | C1-O2-C3-C4 -171°; C5-C6-S7-C8 -180° | 0.0 |
| 2 | C1-O2-C3-C4 -82°; C5-C6-S7-C8 179° | 8.4 |
| 3 | C1-O2-C3-C4 -174°; C5-C6-S7-C8 64° | 8.7 |
| 4 | C1-O2-C3-C4 57°; C5-C6-S7-C8 179° | 9.0 |
| 5 | C1-O2-C3-C4 -164°; C5-C6-S7-C8 73° | 11.8 |

## CO[C@@H]1CC[C@H]([S@](C)=O)C1=O

| conformer | shape | relative energy (kJ/mol) |
| --- | --- | --- |
| 1 | C1-O2-C3-C4 -163°; C5-C6-S7-C8 166° | 0.0 |
| 2 | C1-O2-C3-C4 -73°; C5-C6-S7-C8 167° | 5.1 |
| 3 | C1-O2-C3-C4 63°; C5-C6-S7-C8 165° | 5.4 |
| 4 | C1-O2-C3-C4 179°; C5-C6-S7-C8 64° | 6.4 |
| 5 | C1-O2-C3-C4 -165°; C5-C6-S7-C8 77° | 8.0 |